## Bond lengths and angles, calculated (isolated molecules, atoms numbered as in the SMILES, hydrogens last)

### C[S@@](=O)CC(=O)/N=C\c1ccc(N)cc1

bond,length (Å)
C1-S2,1.798
S2=O3,1.484
S2-C4,1.809
C4-C5,1.520
C5=O6,1.209
C5-N7,1.382
N7=C8,1.276
C8-C9,1.460
C9:C10,1.400
C10:C11,1.383
C11:C12,1.399
C12-N13,1.384
C12:C14,1.400
C14:C15,1.381
C15:C9,1.402
C1-H16,1.087
C1-H17,1.088
C1-H18,1.089
C4-H19,1.091
C4-H20,1.091
C8-H21,1.089
C10-H22,1.083
C11-H23,1.082
N13-H24,1.005
N13-H25,1.005
C14-H26,1.082
C15-H27,1.080

angle,value (degrees)
C1-S2-O3,106.0
C1-S2-C4,94.9
O3-S2-C4,105.9
S2-C4-C5,109.3
C4-C5-O6,122.1
C4-C5-N7,113.3
O6-C5-N7,124.1
C5-N7-C8,127.0
N7-C8-C9,130.5
C8-C9-C10,117.0
C8-C9-C15,124.8
C10-C9-C15,118.2
C9-C10-C11,121.5
C10-C11-C12,120.0

### CS/C=N\C(=O)CC(F)(F)F

bond,length (Å)
C1-S2,1.811
S2-C3,1.728
C3=N4,1.287
N4-C5,1.404
C5=O6,1.211
C5-C7,1.509
C7-C8,1.505
C8-F9,1.333
C8-F10,1.343
C8-F11,1.333
C1-H12,1.086
C1-H13,1.087
C1-H14,1.086
C3-H15,1.087
C7-H16,1.089
C7-H17,1.089

angle,value (degrees)
C1-S2-C3,97.4
S2-C3-N4,129.5
C3-N4-C5,116.7
N4-C5-O6,124.6
N4-C5-C7,111.4
O6-C5-C7,124.0
C5-C7-C8,114.7
C7-C8-F9,112.3
C7-C8-F10,109.7
C7-C8-F11,112.4
F9-C8-F10,107.1
F9-C8-F11,108.0
F10-C8-F11,107.1

### CS/C=N/C(=O)CC=O

bond,length (Å)
C1-S2,1.796
S2-C3,1.719
C3=N4,1.279
N4-C5,1.411
C5=O6,1.208
C5-C7,1.507
C7-C8,1.509
C8=O9,1.205
C1-H10,1.087
C1-H11,1.086
C1-H12,1.085
C3-H13,1.090
C7-H14,1.091
C7-H15,1.091
C8-H16,1.103

angle,value (degrees)
C1-S2-C3,100.4
S2-C3-N4,123.9
C3-N4-C5,114.7
N4-C5-O6,124.2
N4-C5-C7,112.9
O6-C5-C7,122.9
C5-C7-C8,111.5
C7-C8-O9,124.0

### CS/C=N\C(=O)CC=O

bond,length (Å)
C1-S2,1.811
S2-C3,1.730
C3=N4,1.285
N4-C5,1.404
C5=O6,1.213
C5-C7,1.505
C7-C8,1.510
C8=O9,1.204
C1-H10,1.087
C1-H11,1.087
C1-H12,1.086
C3-H13,1.087
C7-H14,1.091
C7-H15,1.091
C8-H16,1.103

angle,value (degrees)
C1-S2-C3,97.5
S2-C3-N4,129.3
C3-N4-C5,116.8
N4-C5-O6,124.4
N4-C5-C7,113.0
O6-C5-C7,122.6
C5-C7-C8,111.5
C7-C8-O9,124.2